A distorted molecule, computed positions (pm) and forces (nN, ±0.014). Atoms in the order of the SMILES, hydrogens last

## SCSSCc1ccccc1

Energy above the relaxed shape: 62 zJ

| atom | x (pm) | y (pm) | z (pm) | Fx (nN) | Fy (nN) | Fz (nN) |
| --- | --- | --- | --- | --- | --- | --- |
| S1 | 320.3 | 52.7 | -145.1 | 0.008 | -0.016 | 0.022 |
| C2 | 163.2 | 133.1 | -109.4 | -0.010 | -0.022 | -0.019 |
| S3 | 173.2 | 210.6 | 54.9 | -0.013 | 0.005 | 0.000 |
| S4 | -16.2 | 278.1 | 84.0 | 0.007 | -0.009 | -0.005 |
| C5 | -98.8 | 135.5 | 164.5 | 0.019 | -0.008 | -0.031 |
| C6 | -90.5 | 10.7 | 82.8 | -0.057 | 0.036 | -0.011 |
| C7 | 6.1 | -85.7 | 111.3 | -0.039 | -0.011 | -0.035 |
| C8 | 20.2 | -197.7 | 29.8 | 0.065 | -0.064 | 0.012 |
| C9 | -62.4 | -214.5 | -80.7 | 0.075 | 0.120 | 0.194 |
| C10 | -160.2 | -119.5 | -108.9 | 6.301 | 1.304 | 8.299 |
| C11 | -174.0 | -7.6 | -27.7 | 0.190 | -0.098 | 0.124 |
| H12 | 304.3 | -47.6 | -57.8 | -0.010 | 0.024 | -0.017 |
| H13 | 81.4 | 61.7 | -112.8 | 0.012 | 0.028 | 0.010 |
| H14 | 148.9 | 209.8 | -185.2 | 0.008 | -0.006 | 0.016 |
| H15 | -201.8 | 169.1 | 176.4 | -0.017 | 0.007 | 0.016 |
| H16 | -54.8 | 121.7 | 263.0 | 0.020 | 0.007 | 0.015 |
| H17 | 70.8 | -72.2 | 196.8 | 0.009 | -0.005 | 0.006 |
| H18 | 95.7 | -271.8 | 52.9 | -0.023 | 0.029 | -0.008 |
| H19 | -51.4 | -301.3 | -144.0 | 0.001 | -0.030 | -0.033 |
| H20 | -217.5 | -130.9 | -183.8 | -6.523 | -1.302 | -8.542 |
| H21 | -248.6 | 67.3 | -50.9 | -0.023 | 0.010 | -0.010 |

Bond to hydrogen, length, relaxed length, force on H away from its neighbour:
S1–H12 133.9 133.9 -0.028
C2–H13 108.6 108.6 -0.028
C2–H14 108.8 108.8 -0.016
C5–H15 109.0 109.0 0.020
C5–H16 108.8 108.8 0.021
C7–H17 108.1 108.1 0.010
C8–H18 108.3 108.3 -0.038
C9–H19 108.0 108.0 0.044
C10–H20 95.0 107.9 10.826
C11–H21 108.2 108.2 0.025